# Calculated reaction enthalpies from bond strengths (gas phase, 298.15 K, bond dissociation enthalpies in kJ/mol, ±3 kJ/mol)

CC(CC(C)C1CCCCO1)c1cocn1 + C (methane) → Cc1cocn1 + CCCC(C)C1CCCCO1; broken C-C in CC(CC(C)C1CCCCO1)c1cocn1 466.2, C-H in C (methane) 438.0; formed C-C in Cc1cocn1 467.3, C-H in CCCC(C)C1CCCCO1 411.9; ΔH 904.2 - 879.2 = 25.0 kJ/mol